## Calculated isomers (isolated molecules, 298.15 K)

### C6H15NOSi (±0.8 kJ/mol)

| isomer | relative enthalpy (kJ/mol) |
| --- | --- |
| CCC/C(=N/C[SiH3])OC | 15.4 |
| CCC/C(=N\C[SiH3])OC | 0.0 |

### C13H14O3 (±1.1 kJ/mol)

| isomer | relative enthalpy (kJ/mol) |
| --- | --- |
| O=C1OC[C@@H](Oc2ccccc2)[C@@H]1C1CC1 | 0.0 |
| O=C1OC[C@@H](Oc2ccccc2)[C@H]1C1CC1 | 3.9 |

### C10H11N5O3S (±3 kJ/mol)

| isomer | relative enthalpy (kJ/mol) |
| --- | --- |
| O=S(=O)(Nc1cccnc1)c1ncnnc1CCO | 0.0 |
| CCOc1nc([C@@H](/N=N/c2cnco2)C(C)=O)ns1 | 21.4 |

### C8H14O3 (±0.9 kJ/mol)

| isomer | relative enthalpy (kJ/mol) |
| --- | --- |
| CO[C@@H]1C(=O)OC[C@H]1C(C)C | 0.0 |
| CO[C@@H]1C(=O)OC[C@@H]1C(C)C | 0.0 |

### C15H28N2O2 (±1.2 kJ/mol)

| isomer | relative enthalpy (kJ/mol) |
| --- | --- |
| CC[C@@]12C[C@H](C(C)(C)C)CC[C@@]1(N)C[C@H](C(N)=O)O2 | 25.1 |
| CC[C@@]12C[C@@H](C(C)(C)C)CC[C@]1(N)C[C@@H](C(N)=O)O2 | 0.0 |
| CC[C@@]12C[C@@H](C(C)(C)C)CC[C@]1(N)C[C@H](C(N)=O)O2 | 6.1 |
| CC[C@@]12C[C@@H](C(C)(C)C)CC[C@@]1(N)C[C@@H](C(N)=O)O2 | 43.6 |

### C7H11NO (±1.7 kJ/mol)

| isomer | relative enthalpy (kJ/mol) |
| --- | --- |
| OCCC1C=CNC=C1 | 0.0 |
| CN(C)C1C=COC=C1 | 68.2 |
| COCC1C=CNC=C1 | 40.9 |
| CO[C@H]1C=C[C@H](N)C=C1 | 51.8 |
| NC[C@H]1C=C[C@@H](O)C=C1 | 2.5 |
| CC(=O)C[C@@H]1[C@H]2[C@H](N)[C@@H]12 | 122.2 |
| OCCN1C=CC=CC1 | 28.7 |
| COCN1C=CC=CC1 | 56.8 |

### C9H12N6O3S2 (±4 kJ/mol)

| isomer | relative enthalpy (kJ/mol) |
| --- | --- |
| CNc1c(Sc2cc[nH]n2)[nH]c(S(N)(=O)=O)c1C(N)=O | 0.0 |
| COC(=O)[C@@H](c1ccns1)[C@@H](NN)OCc1nnns1 | 241.8 |

### C7H12N2O2 (±2 kJ/mol)

| isomer | relative enthalpy (kJ/mol) |
| --- | --- |
| COCC[C@@](N)(C#N)C(C)=O | 0.0 |
| COC(C)(C)Cc1cnno1 | 108.5 |
| CC#CCNC(=O)[C@@H](N)OC | 75.2 |